## Calculated proton affinities (isolated molecules, 298.15 K, ±0.018 eV)

### CCCOCCO

ion formed: atom; proton affinity (eV)
CCC[OH+]CCO: O; 8.790

### CCCOCCl

CCC[OH+]CCl: O; 8.028

### CCCOCF

CCC[OH+]CF: O; 7.993